## Effects of one substituent, computed (gas phase, 298.15 K, ±2 kJ/mol)

### Bond dissociation enthalpy

{"substituent": "dimethylamino", "molecule": "CN(C)c1cccc(NCC(=O)O)c1", "product": "CN(C)c1cccc([N]CC(=O)O)c1 + [H]", "bond_dissociation_enthalpy_kj_per_mol": 361.8}
{"substituent": "amino", "molecule": "Nc1cccc(NCC(=O)O)c1", "product": "Nc1cccc([N]CC(=O)O)c1 + [H]", "bond_dissociation_enthalpy_kj_per_mol": 364.9}
{"substituent": "ethyl", "molecule": "CCc1cccc(NCC(=O)O)c1", "product": "CCc1cccc([N]CC(=O)O)c1 + [H]", "bond_dissociation_enthalpy_kj_per_mol": 366.1}
{"substituent": "tert-butyl", "molecule": "CC(C)(C)c1cccc(NCC(=O)O)c1", "product": "CC(C)(C)c1cccc([N]CC(=O)O)c1 + [H]", "bond_dissociation_enthalpy_kj_per_mol": 366.5}
{"substituent": "benzyl", "molecule": "O=C(O)CNc1cccc(Cc2ccccc2)c1", "product": "O=C(O)C[N]c1cccc(Cc2ccccc2)c1 + [H]", "bond_dissociation_enthalpy_kj_per_mol": 366.9}
{"substituent": "methoxy", "molecule": "COc1cccc(NCC(=O)O)c1", "product": "COc1cccc([N]CC(=O)O)c1 + [H]", "bond_dissociation_enthalpy_kj_per_mol": 367.0}
{"substituent": "H", "molecule": "O=C(O)CNc1ccccc1", "product": "O=C(O)C[N]c1ccccc1 + [H]", "bond_dissociation_enthalpy_kj_per_mol": 367.8}
{"substituent": "acetoxy", "molecule": "CC(=O)Oc1cccc(NCC(=O)O)c1", "product": "CC(=O)Oc1cccc([N]CC(=O)O)c1 + [H]", "bond_dissociation_enthalpy_kj_per_mol": 371.0}
{"substituent": "mercapto", "molecule": "O=C(O)CNc1cccc(S)c1", "product": "O=C(O)C[N]c1cccc(S)c1 + [H]", "bond_dissociation_enthalpy_kj_per_mol": 371.5}
{"substituent": "acetamido", "molecule": "CC(=O)Nc1cccc(NCC(=O)O)c1", "product": "CC(=O)Nc1cccc([N]CC(=O)O)c1 + [H]", "bond_dissociation_enthalpy_kj_per_mol": 372.8}
{"substituent": "fluoro", "molecule": "O=C(O)CNc1cccc(F)c1", "product": "O=C(O)C[N]c1cccc(F)c1 + [H]", "bond_dissociation_enthalpy_kj_per_mol": 373.5}
{"substituent": "methoxycarbonyl", "molecule": "COC(=O)c1cccc(NCC(=O)O)c1", "product": "COC(=O)c1cccc([N]CC(=O)O)c1 + [H]", "bond_dissociation_enthalpy_kj_per_mol": 373.6}
{"substituent": "carbamoyl", "molecule": "NC(=O)c1cccc(NCC(=O)O)c1", "product": "NC(=O)c1cccc([N]CC(=O)O)c1 + [H]", "bond_dissociation_enthalpy_kj_per_mol": 375.8}
{"substituent": "formyl", "molecule": "O=Cc1cccc(NCC(=O)O)c1", "product": "O=Cc1cccc([N]CC(=O)O)c1 + [H]", "bond_dissociation_enthalpy_kj_per_mol": 379.0}
{"substituent": "aminomethyl", "molecule": "NCc1cccc(NCC(=O)O)c1", "product": "NCc1cccc([N]CC(=O)O)c1 + [H]", "bond_dissociation_enthalpy_kj_per_mol": 382.1}
{"substituent": "methylthio", "molecule": "CSc1cccc(NCC(=O)O)c1", "product": "CSc1cccc([N]CC(=O)O)c1 + [H]", "bond_dissociation_enthalpy_kj_per_mol": 382.6}
{"substituent": "nitro", "molecule": "O=C(O)CNc1cccc([N+](=O)[O-])c1", "product": "O=C(O)C[N]c1cccc([N+](=O)[O-])c1 + [H]", "bond_dissociation_enthalpy_kj_per_mol": 382.9}
{"substituent": "hydroxymethyl", "molecule": "O=C(O)CNc1cccc(CO)c1", "product": "O=C(O)C[N]c1cccc(CO)c1 + [H]", "bond_dissociation_enthalpy_kj_per_mol": 383.9}
{"substituent": "trifluoromethyl", "molecule": "O=C(O)CNc1cccc(C(F)(F)F)c1", "product": "O=C(O)C[N]c1cccc(C(F)(F)F)c1 + [H]", "bond_dissociation_enthalpy_kj_per_mol": 386.6}
{"substituent": "bromo", "molecule": "O=C(O)CNc1cccc(Br)c1", "product": "O=C(O)C[N]c1cccc(Br)c1 + [H]", "bond_dissociation_enthalpy_kj_per_mol": 389.2}

### Deprotonation enthalpy

{"substituent": "nitro", "molecule": "N#CC(N)C[N+](=O)[O-]", "product": "N#CC(N)[CH-][N+](=O)[O-]", "deprotonation_enthalpy_kj_per_mol": 1425.8}
{"substituent": "formyl", "molecule": "N#CC(N)CC=O", "product": "N#CC(N)[CH-]C=O", "deprotonation_enthalpy_kj_per_mol": 1448.7}
{"substituent": "acetyl", "molecule": "CC(=O)CC(N)C#N", "product": "CC(=O)[CH-]C(N)C#N", "deprotonation_enthalpy_kj_per_mol": 1461.0}
{"substituent": "methylsulfonyl", "molecule": "CS(=O)(=O)CC(N)C#N", "product": "CS(=O)(=O)[CH-]C(N)C#N", "deprotonation_enthalpy_kj_per_mol": 1472.7}
{"substituent": "carboxy", "molecule": "N#CC(N)CC(=O)O", "product": "N#CC(N)[CH-]C(=O)O", "deprotonation_enthalpy_kj_per_mol": 1477.7}
{"substituent": "cyano", "molecule": "N#CCC(N)C#N", "product": "N#C[CH-]C(N)C#N", "deprotonation_enthalpy_kj_per_mol": 1487.7}
{"substituent": "methoxycarbonyl", "molecule": "COC(=O)CC(N)C#N", "product": "COC(=O)[CH-]C(N)C#N", "deprotonation_enthalpy_kj_per_mol": 1492.1}
{"substituent": "carbamoyl", "molecule": "N#CC(N)CC(N)=O", "product": "N#CC(N)[CH-]C(N)=O", "deprotonation_enthalpy_kj_per_mol": 1504.4}

### Hydrogenation of the C=C bond with [H][H]

{"substituent": "bromo", "molecule": "CC(=O)NC1C=C(Br)C1", "product": "CC(=O)NC1CC(Br)C1", "reaction_enthalpy_kj_per_mol": -140.4}
{"substituent": "H", "molecule": "CC(=O)NC1C=CC1", "product": "CC(=O)NC1CCC1", "reaction_enthalpy_kj_per_mol": -140.1}
{"substituent": "acetyl", "molecule": "CC(=O)NC1C=C(C(C)=O)C1", "product": "CC(=O)NC1CC(C(C)=O)C1", "reaction_enthalpy_kj_per_mol": -135.2}
{"substituent": "silyl", "molecule": "CC(=O)NC1C=C([SiH3])C1", "product": "CC(=O)NC1CC([SiH3])C1", "reaction_enthalpy_kj_per_mol": -130.0}
{"substituent": "propynyl", "molecule": "CC#CC1=CC(NC(C)=O)C1", "product": "CC#CC1CC(NC(C)=O)C1", "reaction_enthalpy_kj_per_mol": -123.0}
{"substituent": "4-fluorophenyl", "molecule": "CC(=O)NC1C=C(c2ccc(F)cc2)C1", "product": "CC(=O)NC1CC(c2ccc(F)cc2)C1", "reaction_enthalpy_kj_per_mol": -121.3}
{"substituent": "4-methylphenyl", "molecule": "CC(=O)NC1C=C(c2ccc(C)cc2)C1", "product": "CC(=O)NC1CC(c2ccc(C)cc2)C1", "reaction_enthalpy_kj_per_mol": -116.4}